**Calculated reaction enthalpies from bond strengths (gas phase, 298.15 K, bond dissociation enthalpies in kcal/mol, from a machine-learned potential, ±0.5 kcal/mol)**

O=C(O)c1cccc([N+](=O)[O-])c1 + C (methane) → CC(=O)c1cccc([N+](=O)[O-])c1 + O (water): ΔH 10.1 kcal/mol
  broken: C-O in O=C(O)c1cccc([N+](=O)[O-])c1 110.3, C-H in C (methane) 104.7
  formed: C-C in CC(=O)c1cccc([N+](=O)[O-])c1 86.3, O-H in O (water) 118.6

O=Cc1cccc(S)c1 + OO (hydrogen peroxide) → O=Cc1cc(O)cc(S)c1 + O (water): ΔH -67.5 kcal/mol
  broken: C-H in O=Cc1cccc(S)c1 113.1, O-O in OO (hydrogen peroxide) 50.1
  formed: C-O in O=Cc1cc(O)cc(S)c1 112.1, H-O in O (water) 118.6